Isomers of C6H11NO (calculated, isolated molecules, 298.15 K, from a machine-learned potential, ±0.8 kJ/mol)

isomer: ΔH relative to the lowest isomer listed (kJ/mol)
C/C=C\CNC(C)=O: 6.5
C/C=C/CNC(C)=O: 0.0